# Computed bond dissociation enthalpy by substituent (gas phase, 298.15 K, ±0.5 kcal/mol)

substituent    molecule              product                      bond dissociation enthalpy (kcal/mol)
methoxy        COCC(=O)NCF           [CH2]OC + O=[C]NCF           86.0
tert-butyl     CC(C)(C)CC(=O)NCF     [CH2]C(C)(C)C + O=[C]NCF     89.0
diazomethyl    [N-]=[N+]=CCC(=O)NCF  [CH2]C=[N+]=[N-] + O=[C]NCF  70.0
acetamido      CC(=O)NCC(=O)NCF      [CH2]NC(C)=O + O=[C]NCF      84.4
dimethylamino  CN(C)CC(=O)NCF        [CH2]N(C)C + O=[C]NCF        82.7

substituent    molecule                        product                                 bond dissociation enthalpy (kcal/mol)
fluoro         Fc1cc2ccc(-c3ccccc3)cc2o1       Fc1cc2c[c]c(-c3ccccc3)cc2o1 + [H]       113.0
dimethylamino  CN(C)c1cc2ccc(-c3ccccc3)cc2o1   CN(C)c1cc2c[c]c(-c3ccccc3)cc2o1 + [H]   112.7
chloro         Clc1cc2ccc(-c3ccccc3)cc2o1      Clc1cc2c[c]c(-c3ccccc3)cc2o1 + [H]      113.1
amino          Nc1cc2ccc(-c3ccccc3)cc2o1       Nc1cc2c[c]c(-c3ccccc3)cc2o1 + [H]       112.8
carboxy        O=C(O)c1cc2ccc(-c3ccccc3)cc2o1  O=C(O)c1cc2c[c]c(-c3ccccc3)cc2o1 + [H]  113.1